# Geometry (computed, isolated molecules, Å, at the energy minimum)

17
C7H9F
H -1.5820 1.5566 -0.7984
H 3.3661 -1.2905 -1.5786
C 1.7200 -0.5326 -0.4252
H -3.0759 -0.9387 0.1571
C -2.2559 -0.2325 0.0901
C 2.9422 -0.5206 -0.9537
H 1.8228 1.3935 0.5441
H -0.3141 1.4079 1.5504
H -1.3788 -0.7889 1.9363
F 3.7918 0.4987 -0.7450
H 1.1163 -1.3970 -0.6596
C 1.1822 0.5336 0.4011
C -0.0271 0.5311 0.9820
C -1.0439 -0.5639 0.9194
H -3.2819 1.0008 -1.2684
C -2.3794 0.8327 -0.6994
H -0.6024 -1.4903 0.5478

Structure: C=CC/C=C\C=C/F

20
C6H10N4
C -0.1660 -0.3568 1.0393
N -0.6703 -0.1101 -0.1691
N 1.0731 -0.8190 1.2645
H -0.9228 0.8567 -2.5501
H 0.3181 1.4824 2.9876
H -1.3335 1.5986 3.6000
C 0.1451 -0.3628 -1.1979
H -1.1987 -0.8495 -2.7417
H -0.7815 -0.7650 3.0148
C 1.7849 -1.0401 0.1679
H -2.0592 -0.1475 1.9474
H 1.1995 0.5986 -3.5758
H -0.9707 2.0996 1.9468
N 1.3846 -0.8376 -1.0878
C -1.0134 -0.0474 2.2302
C -0.4152 -0.1068 -2.5766
C -0.7321 1.3728 2.7219
N 0.5188 -0.1420 -3.6806
H 2.7883 -1.4228 0.3038
H 1.0511 -1.0014 -3.6446

Structure: CCc1ncnc(CN)n1